## Computed enthalpies of isomers (isolated molecules, 298.15 K)

### C8H9NOS (±0.9 kJ/mol)

isomer	relative enthalpy (kJ/mol)
C[S@](=O)[C@@H]1C=C[C@@H](C#N)C=C1	3
C[S@](=O)[C@@H]1C=C[C@H](C#N)C=C1	0

### C4H7ClN4O (±1.9 kJ/mol)

isomer	relative enthalpy (kJ/mol)
NNc1nc(CO)[nH]c1Cl	93
N[C@H](CO)c1nc(Cl)n[nH]1	0

### C14H13NO2 (±1.1 kJ/mol)

isomer	relative enthalpy (kJ/mol)
C#CC/C=C(/c1ccc([N+](=O)[O-])cc1)C1CC1	0
C#CC/C=C(\c1ccc([N+](=O)[O-])cc1)C1CC1	0

### C10H20N4O4 (±3 kJ/mol)

isomer	relative enthalpy (kJ/mol)
CC[C@]1(NO)N(C(=O)NCO)[C@@]1(C)N(C)C(C)=O	33
COC(=O)[C@]12NCNC[C@H]1N[C@H]2[C@@H](O)[C@@H](O)CN	0

### C7H10OS (±0.8 kJ/mol)

isomer	relative enthalpy (kJ/mol)
C=C/C=C\C=C/[S@](C)=O	18
C=C/C=C/C=C\[S@](C)=O	11
C=C/C=C\C=C\[S@](C)=O	6
C=C/C=C/C=C/[S@](C)=O	0

### C9H16O4Si (±1 kJ/mol)

isomer	relative enthalpy (kJ/mol)
COC(=O)[C@H]1C(=O)OC[C@H]1[Si](C)(C)C	5
COC(=O)[C@H]1C(=O)OC[C@@H]1[Si](C)(C)C	0

### C9H9NO (±0.9 kJ/mol)

isomer	relative enthalpy (kJ/mol)
C#C/C(Cc1ccco1)=N/C	15
C#C/C(Cc1ccco1)=N\C	0

### C7H12O4S (±0.9 kJ/mol)

isomer	relative enthalpy (kJ/mol)
CCCOC(=O)/C=C\S(C)(=O)=O	12
CCCOC(=O)/C=C/S(C)(=O)=O	0